Computed enthalpies of isomers (gas phase, 298.15 K):

**C18H27N3O (±0.3 kcal/mol)**

isomer,ΔH relative to the lowest isomer listed (kcal/mol)
C[C@H](CCCO)[C@H]1NCC[C@H]([C@H](C)c2ccccc2C#N)N1,4.1
C[C@H](CCCO)[C@@H]1NCC[C@@H]([C@H](C)c2ccccc2C#N)N1,3.9
C[C@@H](CCCO)[C@H]1NCC[C@H]([C@H](C)c2ccccc2C#N)N1,0.0

**C14H13NO2 (±0.3 kcal/mol)**

isomer,ΔH relative to the lowest isomer listed (kcal/mol)
CC(=O)O[C@H]1C[C@@H]1/C=C\c1ccc(C#N)cc1,0.3
CC(=O)O[C@H]1C[C@@H]1/C=C/c1ccc(C#N)cc1,0.2
CC(=O)O[C@H]1C[C@H]1/C=C\c1ccc(C#N)cc1,0.2
CC(=O)O[C@H]1C[C@H]1/C=C/c1ccc(C#N)cc1,0.0

**C10H19N7 (±0.3 kcal/mol)**

isomer,ΔH relative to the lowest isomer listed (kcal/mol)
NN[C@@H]1NC[C@H](CCCc2cnnnc2)CN1,1.6
NN[C@@H]1NC[C@@H](CCCc2cnnnc2)CN1,0.0

**C10H13F3N4 (±0.7 kcal/mol)**

isomer,ΔH relative to the lowest isomer listed (kcal/mol)
FC(F)(F)N(Cc1cnncn1)C1CCCC1,30.0
CNc1cnc2c(c1NCC(F)(F)F)CCN2,0.0

**C12H16O (±0.2 kcal/mol)**

isomer,ΔH relative to the lowest isomer listed (kcal/mol)
COC/C=C(\C)c1ccc(C)cc1,0.8
COC/C=C(/C)c1ccc(C)cc1,0.0

**C13H11N5O (±0.3 kcal/mol)**

isomer,ΔH relative to the lowest isomer listed (kcal/mol)
NCc1noc(/C=N\c2cncc3ccccc23)n1,3.6
NCc1noc(/C=N/c2cncc3ccccc23)n1,0.0

**C6H10O2S (±0.19 kcal/mol)**

isomer,ΔH relative to the lowest isomer listed (kcal/mol)
C1OC[C@H]2SCC[C@@H]2O1,2.5
C1OC[C@H]2SCC[C@H]2O1,0.0

**C7H8N2O2 (±0.2 kcal/mol)**

isomer,ΔH relative to the lowest isomer listed (kcal/mol)
C#CC[C@H]1C(=O)NC(=O)[C@H]1N,0.4
C#CC[C@H]1C(=O)NC(=O)[C@@H]1N,0.0